Conformers (calculated, isolated molecules, atoms numbered as in the SMILES, hydrogens last, from a machine-learned potential, ±0.4 kJ/mol)

O=C(S[C@@H]1CCC[C@@H]2CCCS[C@@H]2C1)c1nnns1:

{"conformer": "1", "shape": "O1-C2-S3-C4 -1°; C2-S3-C4-C5 -78°; O1-C2-C15-N16 -180°; C7 on C8 equatorial; C14 on C13 axial", "relative_energy_kj_per_mol": 0.00}
{"conformer": "2", "shape": "O1-C2-S3-C4 -1°; C2-S3-C4-C5 -76°; O1-C2-C15-N16 179°; C7 on C8 equatorial; C14 on C13 axial", "relative_energy_kj_per_mol": 5.19}
{"conformer": "3", "shape": "O1-C2-S3-C4 2°; C2-S3-C4-C5 -157°; O1-C2-C15-N16 -178°; C7 on C8 equatorial; C14 on C13 axial", "relative_energy_kj_per_mol": 7.04}
{"conformer": "4", "shape": "O1-C2-S3-C4 1°; C2-S3-C4-C5 -164°; O1-C2-C15-N16 180°", "relative_energy_kj_per_mol": 9.74}
{"conformer": "5", "shape": "O1-C2-S3-C4 -1°; C2-S3-C4-C5 -80°; O1-C2-C15-N16 178°", "relative_energy_kj_per_mol": 13.64}

O=C(S[C@@H]1CCC[C@@H]2CCCS[C@H]2C1)c1nnns1:

{"conformer": "1", "shape": "O1-C2-S3-C4 -2°; C2-S3-C4-C5 -77°; O1-C2-C15-N16 178°; C7 on C8 equatorial; C14 on C13 equatorial", "relative_energy_kj_per_mol": 0.00}
{"conformer": "2", "shape": "O1-C2-S3-C4 -1°; C2-S3-C4-C5 -72°; O1-C2-C15-N16 178°; C7 on C8 equatorial; C14 on C13 equatorial", "relative_energy_kj_per_mol": 10.16}
{"conformer": "3", "shape": "O1-C2-S3-C4 0°; C2-S3-C4-C5 -77°; O1-C2-C15-N16 177°", "relative_energy_kj_per_mol": 10.31}
{"conformer": "4", "shape": "O1-C2-S3-C4 1°; C2-S3-C4-C5 -160°; O1-C2-C15-N16 179°; C7 on C8 equatorial; C14 on C13 equatorial", "relative_energy_kj_per_mol": 11.19}
{"conformer": "5", "shape": "O1-C2-S3-C4 0°; C2-S3-C4-C5 67°; O1-C2-C15-N16 179°; C7 on C8 equatorial; C14 on C13 equatorial", "relative_energy_kj_per_mol": 15.59}

c1cc2c(cn1)NCCCC2:

{"conformer": "1", "shape": "differs in other angles", "relative_energy_kj_per_mol": 0.00}
{"conformer": "2", "shape": "differs in other angles", "relative_energy_kj_per_mol": 8.58}

CONC(=S)NC(C)=O:

{"conformer": "1", "shape": "C1-O2-N3-C4 92°; O2-N3-C4-S5 -12°; N3-C4-N6-C7 -6°; C4-N6-C7-C8 -180°; hydrogen bond N3-H···O9 1.87 Å", "relative_energy_kj_per_mol": 0.00}
{"conformer": "2", "shape": "C1-O2-N3-C4 92°; O2-N3-C4-S5 -11°; N3-C4-N6-C7 -7°; C4-N6-C7-C8 -176°; hydrogen bond N3-H···O9 1.86 Å", "relative_energy_kj_per_mol": 0.02}
{"conformer": "3", "shape": "C1-O2-N3-C4 -123°; O2-N3-C4-S5 -162°; N3-C4-N6-C7 172°; C4-N6-C7-C8 -3°", "relative_energy_kj_per_mol": 13.14}
{"conformer": "4", "shape": "C1-O2-N3-C4 -81°; O2-N3-C4-S5 161°; N3-C4-N6-C7 -179°; C4-N6-C7-C8 0°", "relative_energy_kj_per_mol": 17.77}
{"conformer": "5", "shape": "C1-O2-N3-C4 -143°; O2-N3-C4-S5 -148°; N3-C4-N6-C7 38°; C4-N6-C7-C8 175°", "relative_energy_kj_per_mol": 24.64}

C=C[C@@](N)(O)CCc1ccccc1:

{"conformer": "1", "shape": "C1-C2-C3-N4 -3°; C2-C3-N4-H17 -178°; C2-C3-O5-H19 -70°; C2-C3-C6-C7 55°; C3-C6-C7-C8 65°", "relative_energy_kj_per_mol": 0.00}
{"conformer": "2", "shape": "C1-C2-C3-N4 -134°; C2-C3-N4-H17 177°; C2-C3-O5-H19 -59°; C2-C3-C6-C7 -168°; C3-C6-C7-C8 -65°", "relative_energy_kj_per_mol": 0.38}
{"conformer": "3", "shape": "C1-C2-C3-N4 -125°; C2-C3-N4-H17 -175°; C2-C3-O5-H19 177°; C2-C3-C6-C7 -61°; C3-C6-C7-C8 -176°", "relative_energy_kj_per_mol": 0.65}
{"conformer": "4", "shape": "C1-C2-C3-N4 -134°; C2-C3-N4-H17 179°; C2-C3-O5-H19 164°; C2-C3-C6-C7 55°; C3-C6-C7-C8 176°", "relative_energy_kj_per_mol": 2.25}
{"conformer": "5", "shape": "C1-C2-C3-N4 22°; C2-C3-N4-H17 64°; C2-C3-O5-H19 -171°; C2-C3-C6-C7 -158°; C3-C6-C7-C8 -61°", "relative_energy_kj_per_mol": 2.86}

C=CCC#CCBr:

{"conformer": "1", "shape": "C1-C2-C3-C4 0°", "relative_energy_kj_per_mol": 0.00}
{"conformer": "2", "shape": "C1-C2-C3-C4 0°", "relative_energy_kj_per_mol": 1.59}
{"conformer": "3", "shape": "C1-C2-C3-C4 124°", "relative_energy_kj_per_mol": 3.63}
{"conformer": "4", "shape": "C1-C2-C3-C4 124°", "relative_energy_kj_per_mol": 3.86}